**Isomers, calculated (isolated molecules, 298.15 K)**

C11H15N3 (±0.2 kcal/mol)

isomer: ΔH relative to the lowest isomer listed (kcal/mol)
- c1nnc2c(n1)[C@H]1CCCC[C@@H]1CC2: 0.0
- c1nnc2c(n1)[C@H]1CCCC[C@H]1CC2: 1.2

C13H27NO2Si (±0.3 kcal/mol)

- C[Si](C)(C)[C@H]1OCC[C@H]2[C@H](CO)C[C@H](CN)[C@H]21: 0.0
- C[Si](C)(C)[C@H]1OCC[C@H]2[C@H](CO)C[C@H](CN)[C@@H]21: 0.6
- C[Si](C)(C)[C@H]1OCC[C@H]2[C@H](CO)C[C@@H](CN)[C@H]21: 2.2
- C[Si](C)(C)[C@H]1OCC[C@H]2[C@H](CO)C[C@@H](CN)[C@@H]21: 6.2

C7H14N2O2 (±0.5 kcal/mol)

- CC(=O)N[C@H](C)CCC(N)=O: 0.0
- CC(=O)C[C@H](N)CNC(C)=O: 18.2
- NC(=O)[C@]1(CO)CCCNC1: 18.3
- CC(=O)CN(C)C(=O)CCN: 29.4
- CC(=O)N1CCO[C@H](CN)C1: 34.4
- CC(C)(C)NC(=O)N[C@H]1CO1: 39.6
- CO/C(CCC(C)=O)=N/CN: 44.7
- CC(=O)OCN(C)/C=C/CN: 45.7
- NCCOC(=O)[C@H](N)C1CC1: 50.4
- CO[C@H]1CCN(NC(C)=O)C1: 59.9
- N[C@]1(NO)CCC[C@@H](C=O)C1: 63.7
- O=[N+]([O-])[C@H]1CCCCNCC1: 98.5

C5H8FNO2 (±0.4 kcal/mol)

- O=C(O)[C@H]1CC[C@@H](F)N1: 0.0
- O=C1C[C@H](F)CN1CO: 8.1
- C=CN[C@H](CF)C(=O)O: 22.1
- O=C1C[C@H](CO)CN1F: 61.0
- CO[C@H]1CC(=O)N(F)C1: 70.7